**Electron affinities of radicals, calculated (isolated molecules, 298.15 K, ±2 kJ/mol)**

radical: anion; electron affinity (kJ/mol)
CC(=O)OCNC(=O)[CH]N(C)C: CC(=O)OCNC(=O)[CH-]N(C)C; 142
[NH]Cc1cc(C(F)(F)F)on1: [NH-]Cc1cc(C(F)(F)F)on1; 149
[CH2]C(=O)OCNC(=O)CN(C)C: [CH2-]C(=O)OCNC(=O)CN(C)C; 208
[CH2]C(=O)Oc1cocc1Br: [CH2-]C(=O)Oc1cocc1Br; 222
CC([S])C[N+](=O)[O-]: CC([S-])C[N+](=O)[O-]; 265
[CH2]S(=O)(=O)c1cnccc1C=O: [CH2-]S(=O)(=O)c1cnccc1C=O; 284
CC(=O)OC[N]C(=O)CN(C)C: CC(=O)OC[N-]C(=O)CN(C)C; 307